Pair of linked rings of single atoms of N, N24, calculated

Start (Å):
N 2.53 0.14 -0.09
N 2.12 1.31 -0.00
N 1.25 2.09 -0.05
N 0.00 2.33 -0.09
N -1.19 2.07 -0.04
N -2.06 1.24 0.03
N -2.33 -0.07 0.09
N -2.22 -1.20 -0.00
N -1.32 -2.27 0.05
N -0.01 -2.38 0.00
N 1.20 -2.06 -0.05
N 2.12 -1.18 0.04
N 5.07 0.02 -0.13
N 4.54 -0.02 1.15
N 3.75 -0.01 2.23
N 2.54 -0.05 2.39
N 1.29 -0.06 2.23
N 0.47 -0.07 1.24
N 0.13 -0.03 -0.02
N 0.49 -0.02 -1.24
N 1.21 -0.08 -2.26
N 2.57 -0.07 -2.41
N 3.80 -0.03 -2.06
N 4.57 -0.09 -1.28

Relaxed: N4, 4 N3 and 4 N2 (nitrogen)
Energy released: 3658 kJ/mol, ±2%

Relaxed positions (Å):
N (2.48, 0.90, 0.49); N (3.08, 1.81, 0.64); N (0.33, 3.52, -0.63); N (-0.78, 3.23, -0.92); N (-1.88, 2.94, -1.21); N (-3.93, 0.63, 0.23); N (-3.30, 0.21, -0.67); N (-2.66, -0.21, -1.57); N (-0.47, -2.04, 0.28); N (0.72, -2.02, 0.76); N (1.75, -2.15, 0.04); N (2.78, -2.24, -0.42); N (5.77, -0.57, 0.22); N (5.20, -1.05, 1.12); N (4.62, -1.54, 2.02); N (1.75, -1.16, 4.36); N (2.02, -0.36, 3.66); N (-0.94, 0.63, 2.41); N (-0.88, 1.11, 1.42); N (0.70, -0.28, -2.15); N (0.39, 0.73, -2.44); N (3.91, 0.10, -2.50); N (4.59, -0.86, -2.64); N (5.26, -1.81, -2.78)

Heated to 2200 K, 1.5 ps at each temperature: 12 N2